## Electron affinities of radicals (computed, gas phase, 298.15 K, from a machine-learned potential, ±1.8 kJ/mol)

radical	anion	electron affinity (kJ/mol)
C#CC1=NC=C[N]1	C#Cc1ncc[n-]1	274.2
[C]#Cc1ncc[nH]1	[C-]#Cc1ncc[nH]1	313.4